Reaction thermochemistry, calculated (isolated molecules, 298.15 K, ±0.8 kcal/mol)

reaction	heat of reaction (kcal/mol)	Gibbs energy of reaction (kcal/mol)
CN(C)c1cccc(S(=O)(=O)NCC2CC2)c1 + C → CC1CC1 + CNS(=O)(=O)c1cccc(N(C)C)c1	5.3	2.6
CN(C)c1cccc(S(=O)(=O)NCC2CC2)c1 + [H][H] → CC(C)CNS(=O)(=O)c1cccc(N(C)C)c1	-37.6	-29.6
C#CCOC(=N)CC(=O)OC + [H][H] → C#CCOC(N)CC(=O)OC	-14.9	-5.6
C#CCOC(=N)CC(=O)OC + C → C#C + CCOC(=N)CC(=O)OC	2.9	2.9
OCCc1c[nH]c2ccccc12 + ClCl → OC(Cl)Cc1c[nH]c2ccccc12 + Cl	-34.8	-33.8
OCCc1c[nH]c2ccccc12 + ClCl → OCCc1c[nH]c2ccc(Cl)cc12 + Cl	-29.3	-28.8
CSCOC(=O)c1cccc(SC)c1 + OO → CSCOC(=O)c1cccc(S(C)=O)c1 + O	-50.1	-48.6
CSCOC(=O)c1cccc(SC)c1 + C → CSCOC=O + CSc1cccc(C)c1	11.6	7.9
COC(=O)C1CCCCC1C1CC1 + [H][H] → COC(=O)C1CCCCC1C(C)C	-35.0	-27.1
COC(=O)C1CCCCC1C1CC1 + ClCl → COC(=O)C1CC(Cl)CCC1C1CC1 + Cl	-32.0	-31.3
CP(C)CC(O)C(O)c1ccco1 + ClCl → CP(C)CC(O)C(O)c1ccc(Cl)o1 + Cl	-27.1	-26.9
CP(C)CC(O)C(O)c1ccco1 + ClCl → CP(C)CC(O)(Cl)C(O)c1ccco1 + Cl	-33.3	-32.8
CC(C)(C)N1CCC(N)C1 + C → CC + CC(C)N1CCC(N)C1	3.6	2.3
CC(C)(C)N1CCC(N)C1 + ClCl → CC(C)(CCl)N1CCC(N)C1 + Cl	-28.1	-27.2
CC(=O)Oc1cnc(Cc2ccccc2)nc1 + O[N+](=O)[O-] → CC(=O)Oc1cnc(Cc2ccc([N+](=O)[O-])cc2)nc1 + O	-31.2	-29.5
CC(=O)Oc1cnc(Cc2ccccc2)nc1 + ClCl → CC(=O)Oc1cnc(Cc2ccccc2)nc1Cl + Cl	-30.5	-29.6
CC(=O)Oc1csc(CO)n1 + C → CC(=O)Oc1csc(C)n1 + CO	4.5	2.1
CC(=O)Oc1csc(CO)n1 → CC(=O)Oc1csc(C=O)n1 + [H][H]	16.7	8.4
CC(=O)OC=C=CC1CO1 + C=CC=C → CC(=O)OC1CC=CCC1=CC1CO1	-56.2	-41.0
CC(=O)OC=C=CC1CO1 + C → CC + O=COC=C=CC1CO1	10.4	10.2
COC1CCCC(C(=O)O)N1 + ClCl → O=C(O)C1CCCC(OCCl)N1 + Cl	-32.5	-31.6
COC1CCCC(C(=O)O)N1 → COC1CCCCN1 + O=C=O	-3.5	-14.4